## Conformers (calculated, gas phase, atoms numbered as in the SMILES, hydrogens last, ±0.004 eV)

### C=C[C@@H](CCO)OC/C=C/c1ccccc1

| conformer | shape | relative energy (eV) |
| --- | --- | --- |
| 1 | C1-C2-C3-C4 114°; C2-C3-C4-C5 63°; C3-C4-C5-O6 70°; C4-C5-O6-H25 -43°; C2-C3-O7-C8 65°; hydrogen bond O6-H···O7 1.97 Å | 0.000 |
| 2 | C1-C2-C3-C4 117°; C2-C3-C4-C5 -178°; C3-C4-C5-O6 63°; C4-C5-O6-H25 -176°; C2-C3-O7-C8 72° | 0.030 |
| 3 | C1-C2-C3-C4 119°; C2-C3-C4-C5 -174°; C3-C4-C5-O6 63°; C4-C5-O6-H25 67°; C2-C3-O7-C8 74° | 0.046 |
| 4 | C1-C2-C3-C4 110°; C2-C3-C4-C5 64°; C3-C4-C5-O6 71°; C4-C5-O6-H25 -42°; C2-C3-O7-C8 63°; hydrogen bond O6-H···O7 1.96 Å | 0.048 |
| 5 | C1-C2-C3-C4 107°; C2-C3-C4-C5 63°; C3-C4-C5-O6 68°; C4-C5-O6-H25 -54°; C2-C3-O7-C8 163°; hydrogen bond O6-H···O7 2.04 Å | 0.051 |

### C=C[C@@H](CCO)OC/C=C\c1ccccc1

| conformer | shape | relative energy (eV) |
| --- | --- | --- |
| 1 | C1-C2-C3-C4 124°; C2-C3-C4-C5 179°; C3-C4-C5-O6 -75°; C4-C5-O6-H25 45°; C2-C3-O7-C8 76°; hydrogen bond O6-H···O7 1.98 Å | 0.000 |
| 2 | C1-C2-C3-C4 122°; C2-C3-C4-C5 65°; C3-C4-C5-O6 71°; C4-C5-O6-H25 -44°; C2-C3-O7-C8 73°; hydrogen bond O6-H···O7 1.96 Å | 0.052 |
| 3 | C1-C2-C3-C4 118°; C2-C3-C4-C5 68°; C3-C4-C5-O6 74°; C4-C5-O6-H25 -46°; C2-C3-O7-C8 66°; hydrogen bond O6-H···O7 1.97 Å | 0.084 |
| 4 | C1-C2-C3-C4 -102°; C2-C3-C4-C5 -68°; C3-C4-C5-O6 -59°; C4-C5-O6-H25 -51°; C2-C3-O7-C8 75° | 0.165 |

### C=C[C@@H](CCl)OC/C=C/C(=C)C

| conformer | shape | relative energy (eV) |
| --- | --- | --- |
| 1 | C1-C2-C3-C4 115°; C2-C3-C4-Cl5 58°; C2-C3-O6-C7 65°; C3-O6-C7-C8 67°; O6-C7-C8-C9 -119° | 0.000 |
| 2 | C1-C2-C3-C4 124°; C2-C3-C4-Cl5 -65°; C2-C3-O6-C7 72°; C3-O6-C7-C8 176°; O6-C7-C8-C9 126° | 0.011 |
| 3 | C1-C2-C3-C4 118°; C2-C3-C4-Cl5 -173°; C2-C3-O6-C7 75°; C3-O6-C7-C8 175°; O6-C7-C8-C9 127° | 0.015 |
| 4 | C1-C2-C3-C4 115°; C2-C3-C4-Cl5 -174°; C2-C3-O6-C7 111°; C3-O6-C7-C8 -63°; O6-C7-C8-C9 120° | 0.018 |
| 5 | C1-C2-C3-C4 116°; C2-C3-C4-Cl5 -173°; C2-C3-O6-C7 74°; C3-O6-C7-C8 180°; O6-C7-C8-C9 -2° | 0.019 |